**Conformers, calculated (gas phase, atoms numbered as in the SMILES, hydrogens last, machine-learned potential, ±0.1 kcal/mol)**

**Nc1ccc([P@@H]CC(=O)O)cc1**

conformer: shape | relative energy (kcal/mol)
- 1: H13-N1-C2-C3 156°; C4-C5-P6-C7 98°; C5-P6-C7-C8 45°; P6-C7-C8-O9 72°; C7-C8-O10-H20 176° | 0.00
- 2: H13-N1-C2-C3 -26°; C4-C5-P6-C7 -85°; C5-P6-C7-C8 42°; P6-C7-C8-O9 -105°; C7-C8-O10-H20 -179° | 0.76
- 3: H13-N1-C2-C3 -27°; C4-C5-P6-C7 -70°; C5-P6-C7-C8 174°; P6-C7-C8-O9 102°; C7-C8-O10-H20 178° | 1.93
- 4: H13-N1-C2-C3 26°; C4-C5-P6-C7 101°; C5-P6-C7-C8 -76°; P6-C7-C8-O9 -2°; C7-C8-O10-H20 -180° | 2.12
- 5: H13-N1-C2-C3 157°; C4-C5-P6-C7 113°; C5-P6-C7-C8 -62°; P6-C7-C8-O9 113°; C7-C8-O10-H20 179° | 2.29

**Nc1ccc([P@@H]C[C@@H]2CO2)cc1**

- 1: H13-N1-C2-C3 156°; C4-C5-P6-C7 92°; C5-P6-C7-C8 54°; P6-C7-C8-C9 -91° | 0.00
- 2: H13-N1-C2-C3 157°; C4-C5-P6-C7 101°; C5-P6-C7-C8 46°; P6-C7-C8-C9 136° | 0.13
- 3: H13-N1-C2-C3 -25°; C4-C5-P6-C7 114°; C5-P6-C7-C8 -71°; P6-C7-C8-C9 -89° | 1.18
- 4: H13-N1-C2-C3 25°; C4-C5-P6-C7 113°; C5-P6-C7-C8 172°; P6-C7-C8-C9 -93° | 1.47
- 5: H13-N1-C2-C3 -27°; C4-C5-P6-C7 -90°; C5-P6-C7-C8 -88°; P6-C7-C8-C9 146° | 2.10

**Nc1ccc([P@@H]CC=O)cc1**

- 1: H12-N1-C2-C3 -27°; C4-C5-P6-C7 100°; C5-P6-C7-C8 58°; P6-C7-C8-O9 -104° | 0.00
- 2: H12-N1-C2-C3 -25°; C4-C5-P6-C7 -83°; C5-P6-C7-C8 52°; P6-C7-C8-O9 96° | 0.25
- 3: H12-N1-C2-C3 -26°; C4-C5-P6-C7 110°; C5-P6-C7-C8 -80°; P6-C7-C8-O9 113° | 1.31
- 4: H12-N1-C2-C3 157°; C4-C5-P6-C7 112°; C5-P6-C7-C8 176°; P6-C7-C8-O9 -107° | 1.31
- 5: H12-N1-C2-C3 157°; C4-C5-P6-C7 98°; C5-P6-C7-C8 61°; P6-C7-C8-O9 22° | 1.63